# Conformers, computed (isolated molecules, atoms numbered as in the SMILES, hydrogens last, machine-learned potential, ±0.1 kcal/mol)

## NCCCc1cccc(Cc2ccccc2)c1

conformer: shape | ΔE (kcal/mol)
1: H18-N1-C2-C3 67°; N1-C2-C3-C4 60°; C2-C3-C4-C5 63°; C3-C4-C5-C6 -101°; C8-C9-C10-C11 112° | 0.00
2: H18-N1-C2-C3 -67°; N1-C2-C3-C4 -60°; C2-C3-C4-C5 -61°; C3-C4-C5-C6 -80°; C8-C9-C10-C11 -61° | 0.13
3: H18-N1-C2-C3 178°; N1-C2-C3-C4 -60°; C2-C3-C4-C5 -62°; C3-C4-C5-C6 -79°; C8-C9-C10-C11 34° | 0.23
4: H18-N1-C2-C3 55°; N1-C2-C3-C4 77°; C2-C3-C4-C5 -61°; C3-C4-C5-C6 115°; C8-C9-C10-C11 -119° | 0.49
5: H18-N1-C2-C3 59°; N1-C2-C3-C4 -179°; C2-C3-C4-C5 -179°; C3-C4-C5-C6 96°; C8-C9-C10-C11 -112° | 0.77

## NCCCc1cccc(O)c1

1: H12-N1-C2-C3 -65°; N1-C2-C3-C4 -59°; C2-C3-C4-C5 -60°; C3-C4-C5-C6 -82°; C8-C9-O10-H23 -179° | 0.00
2: H12-N1-C2-C3 68°; N1-C2-C3-C4 61°; C2-C3-C4-C5 63°; C3-C4-C5-C6 -97°; C8-C9-O10-H23 180° | 0.39
3: H12-N1-C2-C3 -168°; N1-C2-C3-C4 -61°; C2-C3-C4-C5 -57°; C3-C4-C5-C6 112°; C8-C9-O10-H23 0° | 0.86
4: H12-N1-C2-C3 -70°; N1-C2-C3-C4 -66°; C2-C3-C4-C5 178°; C3-C4-C5-C6 90°; C8-C9-O10-H23 179° | 0.99
5: H12-N1-C2-C3 -176°; N1-C2-C3-C4 -179°; C2-C3-C4-C5 -63°; C3-C4-C5-C6 -70°; C8-C9-O10-H23 0° | 1.07